Reaction enthalpies from bond strengths, computed (isolated molecules, 298.15 K, bond dissociation enthalpies in kJ/mol, ±2 kJ/mol)

O=[N+]([O-])CC(O)CCl + F (hydrogen fluoride) -> OC(F)CCl + C[N+](=O)[O-] (nitromethane); broken C-C in O=[N+]([O-])CC(O)CCl 358.6, F-H in F (hydrogen fluoride) 570.3; formed C-F in OC(F)CCl 483.3, C-H in C[N+](=O)[O-] (nitromethane) 422.7; ΔH 928.9 - 906.0 = 22.9 kJ/mol